**Enthalpies of homolysis (calculated, gas phase, 298.15 K, ±0.5 kcal/mol)**

**CSC1CCCCC1CO**

| bond | radicals formed | enthalpy of homolysis (kcal/mol) |
| --- | --- | --- |
| C-S | C[S] + OCC1[CH]CCCC1 | 73.9 |
| C-S | methyl radical, [CH3] + OCC1CCCCC1[S] | 74.2 |
| C-C | CSC1[CH]CCCC1 + [CH2]O | 86.7 |
| C-H | CS[C]1CCCCC1CO + hydrogen atom, [H] | 94.4 |
| C-H | CSC1CCCCC1[CH]O + hydrogen atom, [H] | 94.4 |
| C-H | [CH2]SC1CCCCC1CO + hydrogen atom, [H] | 94.4 |
| C-O | [CH2]C1CCCCC1SC + hydroxyl radical, [OH] | 95.9 |
| C-H | CSC1CCCC[C]1CO + hydrogen atom, [H] | 96.6 |
| C-H | CSC1[CH]CCCC1CO + hydrogen atom, [H] | 99.0 |
| C-H | CSC1CC[CH]CC1CO + hydrogen atom, [H] | 99.1 |
| C-H | CSC1CCC[CH]C1CO + hydrogen atom, [H] | 99.2 |
| C-H | CSC1C[CH]CCC1CO + hydrogen atom, [H] | 99.2 |
| O-H | CSC1CCCCC1C[O] + hydrogen atom, [H] | 105.1 |

**CCNC(=O)C(N)N(C)C**

| bond | radicals formed | enthalpy of homolysis (kcal/mol) |
| --- | --- | --- |
| C-N | CCNC(=O)[CH]N + C[N]C | 71.6 |
| C-N | CCNC(=O)[CH]N(C)C + amino radical, [NH2] | 80.0 |
| C-N | CCNC(=O)C(N)[N]C + methyl radical, [CH3] | 80.1 |
| C-C | methyl radical, [CH3] + [CH2]NC(=O)C(N)N(C)C | 83.3 |
| C-C | CCN[C]=O + CN(C)[CH]N | 83.4 |
| C-H | CCNC(=O)[C](N)N(C)C + hydrogen atom, [H] | 84.5 |
| C-H | [CH2]N(C)C(N)C(=O)NCC + hydrogen atom, [H] | 95.1 |
| C-H | C[CH]NC(=O)C(N)N(C)C + hydrogen atom, [H] | 95.2 |
| C-N | ethyl radical, [CH2]C + CN(C)C(N)C([NH])=O | 98.9 |
| C-N | CC[NH] + CN(C)C(N)[C]=O | 100.5 |
| N-H | CCNC(=O)C([NH])N(C)C + hydrogen atom, [H] | 101.2 |
| C-H | [CH2]CNC(=O)C(N)N(C)C + hydrogen atom, [H] | 102.4 |
| N-H | CC[N]C(=O)C(N)N(C)C + hydrogen atom, [H] | 110.0 |